**Electron affinities of radicals (calculated, gas phase, 298.15 K, ±0.6 kcal/mol)**

radical: anion, electron affinity (kcal/mol)
CC(CC1CCC1)OC(=O)[CH]C=O: CC(CC1CCC1)OC(=O)[CH-]C=O, 67.9